Calculated heats of reaction (gas phase, 298.15 K, ±3 kJ/mol)

reaction: type, reaction enthalpy (kJ/mol), Gibbs energy of reaction (kJ/mol)
Cc1ccc([N+](=O)[O-])s1 + 3 [H][H] (hydrogen) -> Cc1ccc(N)s1 + 2 O (water): reduction of the nitro group with hydrogen, -452, -439
Cc1ccc([N+](=O)[O-])s1 + O[N+](=O)[O-] (nitric acid) -> Cc1cc([N+](=O)[O-])c([N+](=O)[O-])s1 + O (water): nitration of the aromatic ring with nitric acid, -75, -70
Cc1ccc([N+](=O)[O-])s1 + ClCl (chlorine) -> Cc1sc([N+](=O)[O-])cc1Cl + Cl (hydrogen chloride): chlorination of the aromatic ring, -114, -113
Cc1ccc([N+](=O)[O-])s1 + O[N+](=O)[O-] (nitric acid) -> Cc1sc([N+](=O)[O-])cc1[N+](=O)[O-] + O (water): nitration of the aromatic ring with nitric acid, -111, -103
Cc1ccc([N+](=O)[O-])s1 + ClCl (chlorine) -> Cc1cc(Cl)c([N+](=O)[O-])s1 + Cl (hydrogen chloride): chlorination of the aromatic ring, -99, -98
Cc1ccc([N+](=O)[O-])s1 + ClCl (chlorine) -> O=[N+]([O-])c1ccc(CCl)s1 + Cl (hydrogen chloride): chlorination of a saturated carbon, -105, -101
CN(C)CC#CCC=O + [H][H] (hydrogen) -> CN(C)CC=CCC=O: hydrogenation of the C#C bond to C=C, -170, -130
CN(C)CC#CCC=O + O (water) -> CN(C)CC#CCC(O)O: hydration of the carbonyl group, -40, 11
CN(C)CC#CCC=O + C (methane) -> CC#CCN(C)C + CC=O (acetaldehyde): exchange of groups with methane, 2, -8
CN(C)CC#CCC=O + CN (methylamine) -> CN=CCC#CCN(C)C + O (water): imine formation with methylamine, -22, -15
CN(C)CC#CCC=O + ClCl (chlorine) -> CN(CCl)CC#CCC=O + Cl (hydrogen chloride): chlorination of a saturated carbon, -140, -137
CN(C)CC#CCC=O + ClCl (chlorine) -> CN(C)CC#CC(Cl)C=O + Cl (hydrogen chloride): chlorination of a saturated carbon, -105, -102
CN(C)CC#CCC=O + C#N (hydrogen cyanide) -> CN(C)CC#CCC(O)C#N: addition of hydrogen cyanide to the carbonyl group, -65, -15
CN(C)CC#CCC=O + CO (methanol) -> COC(O)CC#CCN(C)C: addition of methanol to the carbonyl group, -54, 2